Distorted molecules, computed positions (Å) and forces (eV/Å, ±0.009). Atoms in the order of the SMILES, hydrogens last

COCC(=O)/C=C/B(O)O:

Energy above the relaxed shape: 1.16 eV

atom x y z Fx Fy Fz
C1 -0.28 -1.21 -2.42 -1.58 -1.62 -0.97
O2 -0.03 -2.00 -1.30 1.16 -1.88 0.53
C3 1.30 -1.85 -0.82 -2.70 4.72 -2.06
C4 1.34 -0.49 -0.09 4.21 -0.36 -1.72
O5 2.45 0.07 -0.08 -1.50 -0.22 0.33
C6 0.17 0.04 0.50 -2.32 0.09 2.02
C7 0.12 1.21 1.17 0.65 -0.51 -0.60
B8 -1.15 1.70 1.93 2.55 3.50 0.50
O9 -1.13 2.96 2.54 -1.80 -1.60 0.01
O10 -2.27 1.07 2.01 2.13 -5.00 -2.90
H11 -0.31 -0.22 -2.11 -0.05 1.94 -0.05
H12 0.39 -1.38 -3.26 0.56 0.04 0.08
H13 -1.27 -1.56 -2.78 0.48 0.58 0.22
H14 1.50 -2.52 -0.12 0.71 -3.63 2.94
H15 2.04 -1.83 -1.59 0.38 -0.12 -0.45
H16 -0.69 -0.65 0.61 0.41 0.51 -0.46
H17 1.06 1.80 1.13 -0.54 -0.07 0.09
H18 -0.36 3.47 2.47 1.78 0.87 -0.26
H19 -2.96 1.45 2.39 -4.51 2.75 2.73

Bond to hydrogen, length, relaxed length, force on H away from its neighbour:
C1–H11 1.04 1.10 1.84
C1–H12 1.09 1.09 0.28
C1–H13 1.11 1.08 -0.68
C3–H14 0.99 1.09 4.68
C3–H15 1.07 1.10 0.59
C6–H16 1.11 1.08 -0.68
C7–H17 1.11 1.09 -0.50
O9–H18 0.93 0.96 1.98
O10–H19 0.87 0.96 5.94

CS/C=C/C=C/C=C\[C@H]1CO1:

Energy above the relaxed shape: 5.22 eV

atom x y z Fx Fy Fz
C1 -0.56 4.57 3.33 -2.61 -3.21 3.59
S2 -1.21 2.80 3.18 -1.83 1.43 2.02
C3 -0.21 2.14 2.07 4.17 1.93 -2.01
C4 -0.31 1.18 1.17 -8.70 -1.37 4.82
C5 0.57 0.53 0.41 -5.13 -5.98 -0.87
C6 0.35 -0.61 -0.29 -2.80 0.20 -0.02
C7 1.22 -1.04 -1.28 -3.92 -7.27 -2.31
C8 1.06 -2.30 -2.09 -5.02 6.58 7.26
C9 -0.21 -3.06 -2.04 3.12 -2.11 -1.18
C10 -0.41 -3.81 -3.27 -6.38 -3.37 9.04
O11 0.23 -4.62 -2.15 -0.92 2.90 -1.27
H12 0.42 4.50 3.59 2.58 0.14 0.32
H13 -1.16 4.98 4.17 0.39 -0.17 -0.53
H14 -0.82 5.00 2.47 -0.59 2.18 -3.68
H15 0.72 2.67 1.93 0.52 0.49 0.61
H16 -1.44 0.72 1.50 2.69 0.15 -1.91
H17 1.32 0.99 0.19 8.90 4.92 -2.07
H18 -0.69 -1.04 -0.27 1.22 0.19 0.32
H19 2.11 -0.64 -1.34 4.66 2.36 -0.48
H20 1.85 -2.46 -2.61 4.17 -1.88 -3.69
H21 -1.00 -2.98 -1.30 0.34 0.46 -0.35
H22 0.01 -3.78 -4.10 4.27 0.85 -6.91
H23 -1.46 -4.22 -3.28 0.89 0.57 -0.69

Bond to hydrogen, length, relaxed length, force on H away from its neighbour:
C1–H12 1.02 1.09 2.56
C1–H13 1.11 1.08 -0.67
C1–H14 1.00 1.09 4.27
C3–H15 1.08 1.09 0.61
C4–H16 1.26 1.09 -2.96
C5–H17 0.91 1.08 10.36
C6–H18 1.13 1.08 -1.19
C7–H19 0.98 1.08 5.24
C8–H20 0.96 1.08 5.75
C9–H21 1.09 1.08 -0.45
C10–H22 0.93 1.08 8.12
C10–H23 1.13 1.08 -1.03